# Bond strengths (calculated, isolated molecules, 298.15 K, machine-learned potential, ±2 kJ/mol)

## CS(=O)(=O)C1CCCC1C1CC1

{"bond": "C-S", "radicals_formed": "[CH3] + O=[S](=O)C1CCCC1C1CC1", "bond_dissociation_enthalpy_kj_per_mol": 298}
{"bond": "C-S", "radicals_formed": "C[S](=O)=O + [CH]1CCCC1C1CC1", "bond_dissociation_enthalpy_kj_per_mol": 300}
{"bond": "C-H", "radicals_formed": "CS(=O)(=O)C1CCC[C]1C1CC1 + [H]", "bond_dissociation_enthalpy_kj_per_mol": 390}
{"bond": "C-H", "radicals_formed": "CS(=O)(=O)[C]1CCCC1C1CC1 + [H]", "bond_dissociation_enthalpy_kj_per_mol": 403}
{"bond": "C-C", "radicals_formed": "CS(=O)(=O)C1[CH]CCC1 + [CH]1CC1", "bond_dissociation_enthalpy_kj_per_mol": 405}
{"bond": "C-H", "radicals_formed": "CS(=O)(=O)C1[CH]CCC1C1CC1 + [H]", "bond_dissociation_enthalpy_kj_per_mol": 408}
{"bond": "C-H", "radicals_formed": "CS(=O)(=O)C1C[CH]CC1C1CC1 + [H]", "bond_dissociation_enthalpy_kj_per_mol": 411}
{"bond": "C-H", "radicals_formed": "CS(=O)(=O)C1CC[CH]C1C1CC1 + [H]", "bond_dissociation_enthalpy_kj_per_mol": 413}
{"bond": "C-H", "radicals_formed": "[CH2]S(=O)(=O)C1CCCC1C1CC1 + [H]", "bond_dissociation_enthalpy_kj_per_mol": 436}
{"bond": "C-H", "radicals_formed": "CS(=O)(=O)C1CCCC1[C]1CC1 + [H]", "bond_dissociation_enthalpy_kj_per_mol": 444}
{"bond": "C-H", "radicals_formed": "CS(=O)(=O)C1CCCC1C1[CH]C1 + [H]", "bond_dissociation_enthalpy_kj_per_mol": 455}

## CS(=O)(=O)C1CCCC1C=O

{"bond": "C-S", "radicals_formed": "C[S](=O)=O + O=CC1[CH]CCC1", "bond_dissociation_enthalpy_kj_per_mol": 297}
{"bond": "C-S", "radicals_formed": "[CH3] + O=CC1CCCC1[S](=O)=O", "bond_dissociation_enthalpy_kj_per_mol": 303}
{"bond": "C-C", "radicals_formed": "CS(=O)(=O)C1[CH]CCC1 + [CH]=O", "bond_dissociation_enthalpy_kj_per_mol": 340}
{"bond": "C-H", "radicals_formed": "CS(=O)(=O)C1CCC[C]1C=O + [H]", "bond_dissociation_enthalpy_kj_per_mol": 362}
{"bond": "C-H", "radicals_formed": "CS(=O)(=O)C1CCCC1[C]=O + [H]", "bond_dissociation_enthalpy_kj_per_mol": 377}
{"bond": "C-H", "radicals_formed": "CS(=O)(=O)[C]1CCCC1C=O + [H]", "bond_dissociation_enthalpy_kj_per_mol": 407}
{"bond": "C-H", "radicals_formed": "CS(=O)(=O)C1[CH]CCC1C=O + [H]", "bond_dissociation_enthalpy_kj_per_mol": 409}
{"bond": "C-H", "radicals_formed": "CS(=O)(=O)C1CC[CH]C1C=O + [H]", "bond_dissociation_enthalpy_kj_per_mol": 409}
{"bond": "C-H", "radicals_formed": "CS(=O)(=O)C1C[CH]CC1C=O + [H]", "bond_dissociation_enthalpy_kj_per_mol": 412}
{"bond": "C-H", "radicals_formed": "[CH2]S(=O)(=O)C1CCCC1C=O + [H]", "bond_dissociation_enthalpy_kj_per_mol": 435}

## CS(=O)(=O)C1CCCC1CO

{"bond": "C-S", "radicals_formed": "[CH3] + O=[S](=O)C1CCCC1CO", "bond_dissociation_enthalpy_kj_per_mol": 303}
{"bond": "C-S", "radicals_formed": "C[S](=O)=O + OCC1[CH]CCC1", "bond_dissociation_enthalpy_kj_per_mol": 308}
{"bond": "C-C", "radicals_formed": "CS(=O)(=O)C1[CH]CCC1 + [CH2]O", "bond_dissociation_enthalpy_kj_per_mol": 362}
{"bond": "C-H", "radicals_formed": "CS(=O)(=O)C1CCCC1[CH]O + [H]", "bond_dissociation_enthalpy_kj_per_mol": 389}
{"bond": "C-H", "radicals_formed": "CS(=O)(=O)C1CCC[C]1CO + [H]", "bond_dissociation_enthalpy_kj_per_mol": 395}
{"bond": "C-H", "radicals_formed": "CS(=O)(=O)[C]1CCCC1CO + [H]", "bond_dissociation_enthalpy_kj_per_mol": 401}
{"bond": "C-O", "radicals_formed": "[CH2]C1CCCC1S(C)(=O)=O + [OH]", "bond_dissociation_enthalpy_kj_per_mol": 404}
{"bond": "C-H", "radicals_formed": "CS(=O)(=O)C1[CH]CCC1CO + [H]", "bond_dissociation_enthalpy_kj_per_mol": 408}
{"bond": "C-H", "radicals_formed": "CS(=O)(=O)C1C[CH]CC1CO + [H]", "bond_dissociation_enthalpy_kj_per_mol": 411}
{"bond": "C-H", "radicals_formed": "CS(=O)(=O)C1CC[CH]C1CO + [H]", "bond_dissociation_enthalpy_kj_per_mol": 416}
{"bond": "C-H", "radicals_formed": "[CH2]S(=O)(=O)C1CCCC1CO + [H]", "bond_dissociation_enthalpy_kj_per_mol": 439}
{"bond": "O-H", "radicals_formed": "CS(=O)(=O)C1CCCC1C[O] + [H]", "bond_dissociation_enthalpy_kj_per_mol": 443}

## CS(=O)(=O)C1CCCC1Cl

{"bond": "C-S", "radicals_formed": "C[S](=O)=O + ClC1[CH]CCC1", "bond_dissociation_enthalpy_kj_per_mol": 285}
{"bond": "C-S", "radicals_formed": "[CH3] + O=[S](=O)C1CCCC1Cl", "bond_dissociation_enthalpy_kj_per_mol": 303}
{"bond": "C-Cl", "radicals_formed": "CS(=O)(=O)C1[CH]CCC1 + [Cl]", "bond_dissociation_enthalpy_kj_per_mol": 345}
{"bond": "C-H", "radicals_formed": "CS(=O)(=O)C1CCC[C]1Cl + [H]", "bond_dissociation_enthalpy_kj_per_mol": 393}
{"bond": "C-H", "radicals_formed": "CS(=O)(=O)[C]1CCCC1Cl + [H]", "bond_dissociation_enthalpy_kj_per_mol": 400}
{"bond": "C-H", "radicals_formed": "CS(=O)(=O)C1[CH]CCC1Cl + [H]", "bond_dissociation_enthalpy_kj_per_mol": 408}
{"bond": "C-H", "radicals_formed": "CS(=O)(=O)C1CC[CH]C1Cl + [H]", "bond_dissociation_enthalpy_kj_per_mol": 408}
{"bond": "C-H", "radicals_formed": "CS(=O)(=O)C1C[CH]CC1Cl + [H]", "bond_dissociation_enthalpy_kj_per_mol": 413}
{"bond": "C-H", "radicals_formed": "[CH2]S(=O)(=O)C1CCCC1Cl + [H]", "bond_dissociation_enthalpy_kj_per_mol": 438}

## CS(=O)(=O)C1CCCC1F

{"bond": "C-S", "radicals_formed": "C[S](=O)=O + FC1[CH]CCC1", "bond_dissociation_enthalpy_kj_per_mol": 293}
{"bond": "C-S", "radicals_formed": "[CH3] + O=[S](=O)C1CCCC1F", "bond_dissociation_enthalpy_kj_per_mol": 303}
{"bond": "C-H", "radicals_formed": "CS(=O)(=O)[C]1CCCC1F + [H]", "bond_dissociation_enthalpy_kj_per_mol": 408}
{"bond": "C-H", "radicals_formed": "CS(=O)(=O)C1C[CH]CC1F + [H]", "bond_dissociation_enthalpy_kj_per_mol": 410}
{"bond": "C-H", "radicals_formed": "CS(=O)(=O)C1CCC[C]1F + [H]", "bond_dissociation_enthalpy_kj_per_mol": 410}
{"bond": "C-H", "radicals_formed": "CS(=O)(=O)C1CC[CH]C1F + [H]", "bond_dissociation_enthalpy_kj_per_mol": 411}
{"bond": "C-H", "radicals_formed": "CS(=O)(=O)C1[CH]CCC1F + [H]", "bond_dissociation_enthalpy_kj_per_mol": 414}
{"bond": "C-H", "radicals_formed": "[CH2]S(=O)(=O)C1CCCC1F + [H]", "bond_dissociation_enthalpy_kj_per_mol": 437}
{"bond": "C-F", "radicals_formed": "CS(=O)(=O)C1[CH]CCC1 + [F]", "bond_dissociation_enthalpy_kj_per_mol": 468}

## CS(=O)(=O)C1CCCC1P(=O)(O)O

{"bond": "C-S", "radicals_formed": "C[S](=O)=O + O=P(O)(O)C1[CH]CCC1", "bond_dissociation_enthalpy_kj_per_mol": 309}
{"bond": "C-S", "radicals_formed": "[CH3] + O=[S](=O)C1CCCC1P(=O)(O)O", "bond_dissociation_enthalpy_kj_per_mol": 310}
{"bond": "C-P", "radicals_formed": "CS(=O)(=O)C1[CH]CCC1 + O=[P](O)O", "bond_dissociation_enthalpy_kj_per_mol": 389}
{"bond": "C-H", "radicals_formed": "CS(=O)(=O)C1CCC[C]1P(=O)(O)O + [H]", "bond_dissociation_enthalpy_kj_per_mol": 391}
{"bond": "C-H", "radicals_formed": "CS(=O)(=O)[C]1CCCC1P(=O)(O)O + [H]", "bond_dissociation_enthalpy_kj_per_mol": 396}
{"bond": "C-H", "radicals_formed": "CS(=O)(=O)C1[CH]CCC1P(=O)(O)O + [H]", "bond_dissociation_enthalpy_kj_per_mol": 408}
{"bond": "C-H", "radicals_formed": "CS(=O)(=O)C1CC[CH]C1P(=O)(O)O + [H]", "bond_dissociation_enthalpy_kj_per_mol": 408}
{"bond": "C-H", "radicals_formed": "CS(=O)(=O)C1C[CH]CC1P(=O)(O)O + [H]", "bond_dissociation_enthalpy_kj_per_mol": 411}
{"bond": "C-H", "radicals_formed": "[CH2]S(=O)(=O)C1CCCC1P(=O)(O)O + [H]", "bond_dissociation_enthalpy_kj_per_mol": 440}
{"bond": "O-H", "radicals_formed": "CS(=O)(=O)C1CCCC1P([O])(=O)O + [H]", "bond_dissociation_enthalpy_kj_per_mol": 483}
{"bond": "O-P", "radicals_formed": "CS(=O)(=O)C1CCCC1[P](=O)O + [OH]", "bond_dissociation_enthalpy_kj_per_mol": 511}

## CS(=O)(=O)C1CCCC1S

{"bond": "C-S", "radicals_formed": "C[S](=O)=O + SC1[CH]CCC1", "bond_dissociation_enthalpy_kj_per_mol": 295}
{"bond": "C-S", "radicals_formed": "[CH3] + O=[S](=O)C1CCCC1S", "bond_dissociation_enthalpy_kj_per_mol": 301}
{"bond": "C-S", "radicals_formed": "CS(=O)(=O)C1[CH]CCC1 + [SH]", "bond_dissociation_enthalpy_kj_per_mol": 304}
{"bond": "S-H", "radicals_formed": "CS(=O)(=O)C1CCCC1[S] + [H]", "bond_dissociation_enthalpy_kj_per_mol": 367}
{"bond": "C-H", "radicals_formed": "CS(=O)(=O)C1CCC[C]1S + [H]", "bond_dissociation_enthalpy_kj_per_mol": 375}
{"bond": "C-H", "radicals_formed": "CS(=O)(=O)[C]1CCCC1S + [H]", "bond_dissociation_enthalpy_kj_per_mol": 398}
{"bond": "C-H", "radicals_formed": "CS(=O)(=O)C1[CH]CCC1S + [H]", "bond_dissociation_enthalpy_kj_per_mol": 408}
{"bond": "C-H", "radicals_formed": "CS(=O)(=O)C1CC[CH]C1S + [H]", "bond_dissociation_enthalpy_kj_per_mol": 410}
{"bond": "C-H", "radicals_formed": "CS(=O)(=O)C1C[CH]CC1S + [H]", "bond_dissociation_enthalpy_kj_per_mol": 410}
{"bond": "C-H", "radicals_formed": "[CH2]S(=O)(=O)C1CCCC1S + [H]", "bond_dissociation_enthalpy_kj_per_mol": 437}

## CS(=O)(=O)C1CCCC1S(C)(=O)=O

{"bond": "C-S", "radicals_formed": "C[S](=O)=O + CS(=O)(=O)C1[CH]CCC1", "bond_dissociation_enthalpy_kj_per_mol": 298}
{"bond": "C-S", "radicals_formed": "[CH3] + CS(=O)(=O)C1CCCC1[S](=O)=O", "bond_dissociation_enthalpy_kj_per_mol": 304}
{"bond": "C-H", "radicals_formed": "CS(=O)(=O)[C]1CCCC1S(C)(=O)=O + [H]", "bond_dissociation_enthalpy_kj_per_mol": 406}
{"bond": "C-H", "radicals_formed": "CS(=O)(=O)C1[CH]CCC1S(C)(=O)=O + [H]", "bond_dissociation_enthalpy_kj_per_mol": 411}
{"bond": "C-H", "radicals_formed": "CS(=O)(=O)C1C[CH]CC1S(C)(=O)=O + [H]", "bond_dissociation_enthalpy_kj_per_mol": 418}
{"bond": "C-H", "radicals_formed": "[CH2]S(=O)(=O)C1CCCC1S(C)(=O)=O + [H]", "bond_dissociation_enthalpy_kj_per_mol": 435}